## Isomers (computed, gas phase, 298.15 K)

### C7H13N3O2 (±0.5 kcal/mol)

isomer: enthalpy above the lowest of these (kcal/mol)
- CCOCC(C)(C)c1nnno1: 60.1
- CC(C)(C)[C@@H](O)Cc1nnno1: 48.9
- CC(C)CC(O)(O)c1cn[nH]n1: 23.0
- CC(=O)[C@@H]1NCNC[C@@H]1C(N)=O: 0.0

### C11H14FN2O2PS (±0.3 kcal/mol)

- C#CS[C@@H]1CC[C@](F)([N+](=O)[O-])N[C@@]1(C#C)P(C)C: 2.0
- C#CS[C@@H]1CC[C@@](F)([N+](=O)[O-])N[C@@]1(C#C)P(C)C: 1.2
- C#CS[C@@H]1CC[C@](F)([N+](=O)[O-])N[C@]1(C#C)P(C)C: 0.5
- C#CS[C@@H]1CC[C@@](F)([N+](=O)[O-])N[C@]1(C#C)P(C)C: 0.0

### C7H15O2PS2 (±0.2 kcal/mol)

- C[P@@](CS(C)(=O)=O)[C@@H]1CC[C@@H]1S: 1.9
- C[P@@](CS(C)(=O)=O)[C@H]1CC[C@H]1S: 1.5
- C[P@@](CS(C)(=O)=O)[C@@H]1CC[C@H]1S: 1.4
- C[P@@](CS(C)(=O)=O)[C@H]1CC[C@@H]1S: 0.0

### C17H29NO2 (±0.3 kcal/mol)

- O=C(O[C@@H]1CCCC[C@@H]2NCCCC[C@@H]21)C1CCCC1: 2.6
- O=C(O[C@@H]1CCCC[C@H]2NCCCC[C@@H]21)C1CCCC1: 1.3
- O=C(O[C@@H]1CCCC[C@H]2NCCCC[C@H]21)C1CCCC1: 0.7
- O=C(O[C@@H]1CCCC[C@@H]2NCCCC[C@H]21)C1CCCC1: 0.0

### C9H20O3Si (±0.2 kcal/mol)

- CC(=O)CC[C@@H](O)[C@@H](O)[Si](C)(C)C: 2.1
- CC(=O)CC[C@@H](O)[C@H](O)[Si](C)(C)C: 0.0

### C9H15F3O3S (±0.7 kcal/mol)

- CCO[C@@]1(OC)CCS[C@@H](OC(F)(F)F)C1: 3.1
- CO[C@H]1[C@](C)(OC(F)(F)F)CC[C@]1(O)SC: 0.0

### C10H18O3 (±0.2 kcal/mol)

- CC(=O)O[C@@H]1CCC[C@H](C(C)C)O1: 0.3
- CC(=O)O[C@@H]1CCC[C@@H](C(C)C)O1: 0.0

### C14H16N2O (±0.7 kcal/mol)

- CC(C)(C)/C(=C/c1ccccc1)c1cnon1: 80.6
- C#CN1C[C@@H](NC(=O)c2ccccc2)C[C@H]1C: 59.2
- C=C[C@@H](CCO)N/C=C/c1ccc(C#N)cc1: 55.3
- C[C@@H](Oc1ccccc1)[C@@H](C)c1cnccn1: 34.2
- CC(=O)Nc1ccc2ccc(C(C)C)nc2c1: 0.0